# Calculated conformers (isolated molecules, atoms numbered as in the SMILES, hydrogens last, machine-learned potential, ±0.1 kcal/mol)

## CC(=O)CCSCc1ccc(C(F)(F)F)cc1

conformer: shape, energy above the lowest (kcal/mol)
1: C1-C2-C4-C5 164°; C2-C4-C5-S6 -89°; C4-C5-S6-C7 67°; C5-S6-C7-C8 -84°; S6-C7-C8-C9 149°, 0.00
2: C1-C2-C4-C5 163°; C2-C4-C5-S6 -73°; C4-C5-S6-C7 101°; C5-S6-C7-C8 58°; S6-C7-C8-C9 68°, 0.01
3: C1-C2-C4-C5 -176°; C2-C4-C5-S6 165°; C4-C5-S6-C7 -92°; C5-S6-C7-C8 56°; S6-C7-C8-C9 73°, 0.45
4: C1-C2-C4-C5 -172°; C2-C4-C5-S6 166°; C4-C5-S6-C7 -91°; C5-S6-C7-C8 57°; S6-C7-C8-C9 73°, 0.64
5: C1-C2-C4-C5 -178°; C2-C4-C5-S6 -179°; C4-C5-S6-C7 180°; C5-S6-C7-C8 64°; S6-C7-C8-C9 73°, 1.32

## CC(=O)CCSCc1ccc([N+](=O)[O-])cc1

1: C1-C2-C4-C5 161°; C2-C4-C5-S6 -73°; C4-C5-S6-C7 100°; C5-S6-C7-C8 60°; S6-C7-C8-C9 -109°, 0.00
2: C1-C2-C4-C5 -165°; C2-C4-C5-S6 89°; C4-C5-S6-C7 -68°; C5-S6-C7-C8 84°; S6-C7-C8-C9 34°, 0.33
3: C1-C2-C4-C5 61°; C2-C4-C5-S6 47°; C4-C5-S6-C7 53°; C5-S6-C7-C8 57°; S6-C7-C8-C9 53°, 1.28
4: C1-C2-C4-C5 176°; C2-C4-C5-S6 172°; C4-C5-S6-C7 -93°; C5-S6-C7-C8 58°; S6-C7-C8-C9 71°, 1.31
5: C1-C2-C4-C5 180°; C2-C4-C5-S6 -178°; C4-C5-S6-C7 179°; C5-S6-C7-C8 64°; S6-C7-C8-C9 73°, 1.57

## CC(=O)CSCC(=O)O

1: C1-C2-C4-S5 90°; C2-C4-S5-C6 61°; C4-S5-C6-C7 61°; S5-C6-C7-O8 91°; C6-C7-O9-H17 1°; hydrogen bond O9-H···O3 1.81 Å, 0.00
2: C1-C2-C4-S5 87°; C2-C4-S5-C6 66°; C4-S5-C6-C7 67°; S5-C6-C7-O8 -7°; C6-C7-O9-H17 178°, 0.46
3: C1-C2-C4-S5 161°; C2-C4-S5-C6 -53°; C4-S5-C6-C7 -58°; S5-C6-C7-O8 80°; C6-C7-O9-H17 177°, 0.57
4: C1-C2-C4-S5 -79°; C2-C4-S5-C6 -59°; C4-S5-C6-C7 84°; S5-C6-C7-O8 6°; C6-C7-O9-H17 179°, 0.72
5: C1-C2-C4-S5 85°; C2-C4-S5-C6 70°; C4-S5-C6-C7 87°; S5-C6-C7-O8 109°; C6-C7-O9-H17 179°, 0.93

## CC(=O)CSCC(C)(C)C

1: C1-C2-C4-S5 -80°; C2-C4-S5-C6 -66°; C4-S5-C6-C7 -96°; S5-C6-C7-C8 60°, 0.00
2: C1-C2-C4-S5 -79°; C2-C4-S5-C6 -65°; C4-S5-C6-C7 128°; S5-C6-C7-C8 -63°, 0.21
3: C1-C2-C4-S5 79°; C2-C4-S5-C6 66°; C4-S5-C6-C7 174°; S5-C6-C7-C8 59°, 0.64

## CC(=O)CSCC(C)=O

1: C1-C2-C4-S5 161°; C2-C4-S5-C6 -55°; C4-S5-C6-C7 -59°; S5-C6-C7-C8 -89°, 0.00
2: C1-C2-C4-S5 161°; C2-C4-S5-C6 -83°; C4-S5-C6-C7 57°; S5-C6-C7-C8 80°, 0.17
3: C1-C2-C4-S5 85°; C2-C4-S5-C6 76°; C4-S5-C6-C7 77°; S5-C6-C7-C8 85°, 0.69
4: C1-C2-C4-S5 65°; C2-C4-S5-C6 -89°; C4-S5-C6-C7 -59°; S5-C6-C7-C8 -83°, 1.37

## CC(=O)CSCC(C)C

1: C1-C2-C4-S5 -81°; C2-C4-S5-C6 -60°; C4-S5-C6-C7 -62°; S5-C6-C7-C8 -60°, 0.00
2: C1-C2-C4-S5 76°; C2-C4-S5-C6 60°; C4-S5-C6-C7 -98°; S5-C6-C7-C8 172°, 0.59
3: C1-C2-C4-S5 -80°; C2-C4-S5-C6 -68°; C4-S5-C6-C7 -176°; S5-C6-C7-C8 -65°, 0.87
4: C1-C2-C4-S5 -82°; C2-C4-S5-C6 -71°; C4-S5-C6-C7 173°; S5-C6-C7-C8 -176°, 0.88
5: C1-C2-C4-S5 81°; C2-C4-S5-C6 71°; C4-S5-C6-C7 -169°; S5-C6-C7-C8 70°, 0.93